## Conformers of CO[C@]1([N+](=O)[O-])C[C@@](Br)(S(N)(=O)=O)[C@@H](C=O)c2ccncc21 (computed, gas phase, atoms numbered as in the SMILES, hydrogens last, machine-learned potential, ±0.4 kJ/mol)

conformer,shape,ΔE (kJ/mol)
1,C1-O2-C3-N4 75°; O2-C3-N4-O5 6°; C7-C8-S10-N11 175°; C8-S10-N11-H28 -113°; C8-C14-C15-O16 -127°,0.00
2,C1-O2-C3-N4 -82°; O2-C3-N4-O5 -173°; C7-C8-S10-N11 173°; C8-S10-N11-H28 112°; C8-C14-C15-O16 -126°,5.99
3,C1-O2-C3-N4 74°; O2-C3-N4-O5 -175°; C7-C8-S10-N11 -60°; C8-S10-N11-H28 -102°; C8-C14-C15-O16 -137°,6.22
4,C1-O2-C3-N4 -83°; O2-C3-N4-O5 10°; C7-C8-S10-N11 -62°; C8-S10-N11-H28 -103°; C8-C14-C15-O16 -137°,10.51